## Computed conformers (isolated molecules, atoms numbered as in the SMILES, hydrogens last, machine-learned potential, ±0.004 eV)

### O=C(Cc1ccco1)/N=C\[C@H]1CO1

| conformer | shape | ΔE (eV) |
| --- | --- | --- |
| 1 | O1-C2-C3-C4 138°; C2-C3-C4-C5 118°; O1-C2-N9-C10 -74°; N9-C10-C11-C12 148° | 0.000 |
| 2 | O1-C2-C3-C4 -120°; C2-C3-C4-C5 -105°; O1-C2-N9-C10 83°; N9-C10-C11-C12 137° | 0.001 |
| 3 | O1-C2-C3-C4 101°; C2-C3-C4-C5 -95°; O1-C2-N9-C10 -82°; N9-C10-C11-C12 144° | 0.008 |

### COC(=O)[C@H]1C[C@H](C(C)C)CCC1=O

| conformer | shape | ΔE (eV) |
| --- | --- | --- |
| 1 | C1-O2-C3-O4 1°; O2-C3-C5-C6 -160°; C6-C7-C8-C9 180° | 0.000 |
| 2 | C1-O2-C3-O4 1°; O2-C3-C5-C6 -154°; C6-C7-C8-C9 67° | 0.001 |
| 3 | C1-O2-C3-O4 0°; O2-C3-C5-C6 58°; C6-C7-C8-C9 69° | 0.005 |
| 4 | C1-O2-C3-O4 0°; O2-C3-C5-C6 75°; C6-C7-C8-C9 -178° | 0.009 |
| 5 | C1-O2-C3-O4 -1°; O2-C3-C5-C6 129°; C6-C7-C8-C9 -179° | 0.032 |

### COC(=O)[C@H]1C[C@@H](C(C)C)CCC1=O

| conformer | shape | ΔE (eV) |
| --- | --- | --- |
| 1 | C1-O2-C3-O4 -5°; O2-C3-C5-C6 155°; C6-C7-C8-C9 -67° | 0.000 |
| 2 | C1-O2-C3-O4 -5°; O2-C3-C5-C6 156°; C6-C7-C8-C9 -179° | 0.003 |
| 3 | C1-O2-C3-O4 4°; O2-C3-C5-C6 -43°; C6-C7-C8-C9 55° | 0.034 |
| 4 | C1-O2-C3-O4 4°; O2-C3-C5-C6 -43°; C6-C7-C8-C9 -59° | 0.038 |

### COc1nnc2[nH]nnc2n1

| conformer | shape | ΔE (eV) |
| --- | --- | --- |
| 1 | C1-O2-C3-N4 -179° | 0.000 |
| 2 | C1-O2-C3-N4 0° | 0.035 |

### CC#C/C=C\CCO

| conformer | shape | ΔE (eV) |
| --- | --- | --- |
| 1 | C4-C5-C6-C7 -103°; C5-C6-C7-O8 66°; C6-C7-O8-H18 -46° | 0.000 |
| 2 | C4-C5-C6-C7 -117°; C5-C6-C7-O8 -63°; C6-C7-O8-H18 176° | 0.039 |
| 3 | C4-C5-C6-C7 -98°; C5-C6-C7-O8 -60°; C6-C7-O8-H18 71° | 0.043 |
| 4 | C4-C5-C6-C7 -107°; C5-C6-C7-O8 -176°; C6-C7-O8-H18 -62° | 0.045 |
| 5 | C4-C5-C6-C7 -108°; C5-C6-C7-O8 -176°; C6-C7-O8-H18 -178° | 0.052 |

### CCO[C@H]1CSCCc2ccc([C@H](C)n3cnnn3)c(CN)c2C1

| conformer | shape | ΔE (eV) |
| --- | --- | --- |
| 1 | C1-C2-O3-C4 -179°; C2-O3-C4-C5 144°; C11-C12-C13-C14 67°; C12-C13-N15-C16 -87°; C12-C20-C21-N22 -67° | 0.000 |
| 2 | C1-C2-O3-C4 -82°; C2-O3-C4-C5 141°; C11-C12-C13-C14 66°; C12-C13-N15-C16 -87°; C12-C20-C21-N22 -66° | 0.042 |
| 3 | C1-C2-O3-C4 -85°; C2-O3-C4-C5 147°; C11-C12-C13-C14 41°; C12-C13-N15-C16 -116°; C12-C20-C21-N22 68°; hydrogen bond N22-H···O3 2.21 Å | 0.056 |
| 4 | C1-C2-O3-C4 84°; C2-O3-C4-C5 91°; C11-C12-C13-C14 -111°; C12-C13-N15-C16 -13°; C12-C20-C21-N22 -110° | 0.119 |
| 5 | C1-C2-O3-C4 180°; C2-O3-C4-C5 83°; C11-C12-C13-C14 26°; C12-C13-N15-C16 -114°; C12-C20-C21-N22 -95° | 0.152 |